# Geometry, calculated (isolated molecules, Å, at the energy minimum)

31
C14H15NO
H -2.363 1.694 0.497
H -0.199 2.479 0.158
C -2.405 0.057 -0.759
C -4.589 0.629 0.284
H -2.412 -2.100 -0.316
C 3.510 -1.505 0.780
H 1.428 -0.979 0.598
C -2.108 -1.146 0.104
C -3.925 0.213 -0.949
C 4.818 -1.170 0.463
H -5.554 1.308 2.219
H -1.986 -0.126 -1.753
H 5.638 -1.779 0.815
C -5.090 0.997 1.316
O 1.731 1.230 -0.922
H 4.188 1.622 -1.375
H 3.306 -2.377 1.385
C -1.545 -1.107 1.308
C -0.502 1.542 -0.289
C 2.706 0.397 -0.446
H -4.345 -0.735 -1.288
C 5.065 -0.039 -0.313
H -1.389 -2.011 1.879
H -4.106 0.957 -1.724
C 4.017 0.743 -0.770
H 0.250 -0.206 -1.283
N -1.872 1.314 -0.298
C 2.444 -0.725 0.333
C 0.432 0.764 -0.840
H -1.223 -0.174 1.749
H 6.080 0.234 -0.565
SMILES: C#CC[C@H](C=C)N/C=C/Oc1ccccc1

31
C14H15NO
H 0.187 1.494 0.597
C 2.062 1.363 1.401
C 0.864 -0.801 1.675
C 1.455 1.405 -0.932
H 0.807 0.700 -2.839
H -3.254 -3.746 -2.113
O -0.749 0.791 -1.427
H 0.213 3.313 2.103
H 3.054 1.728 1.115
H 2.633 -0.562 0.599
C 1.703 1.964 2.729
C -3.417 -1.642 -1.695
H -4.494 -1.659 -1.606
C -2.737 -0.445 -1.528
H -3.259 0.475 -1.310
H 0.579 3.277 3.918
H 0.437 -1.564 -1.971
C 0.572 0.920 -1.808
H 2.474 1.583 -1.248
C 0.778 2.899 2.926
H -1.219 -1.687 1.802
H 2.261 1.577 3.575
C -0.246 -1.264 1.745
C -1.349 -0.422 -1.641
C -1.338 -2.778 -2.090
C -2.722 -2.816 -1.980
H -0.787 -3.684 -2.301
C -0.641 -1.585 -1.918
H 2.828 -0.439 2.343
N 1.132 1.781 0.369
C 2.173 -0.177 1.511
SMILES: C#CC[C@H](C=C)N/C=C\Oc1ccccc1

39
C10H18BN5O5
C -0.619 -0.472 1.320
C 3.939 0.649 0.713
H -4.624 0.069 -0.440
N 0.900 -0.933 -3.142
O -1.114 -0.995 3.373
C 2.338 -0.894 -1.395
B 2.899 -1.690 1.340
N 2.150 -1.051 -2.706
C -0.083 -0.653 -2.302
H 4.299 0.794 1.730
O -2.095 -0.221 -0.512
O 2.564 -2.978 1.040
N -1.609 -0.721 2.079
H 4.622 1.144 0.024
C -4.112 0.698 -1.166
H -1.853 2.040 1.081
H 1.972 -1.788 3.042
C 0.181 -0.474 -0.935
H 2.958 1.112 0.637
H -4.707 1.594 -1.339
O 2.492 -1.165 2.527
H -1.988 1.502 -2.639
H -0.967 2.123 -1.329
N -0.802 -0.134 -0.022
C -2.840 1.785 0.697
H 2.910 -3.273 0.196
H 4.880 -1.252 0.513
N 1.416 -0.611 -0.477
H -1.918 -1.199 3.856
H -2.486 2.923 -1.720
C -2.742 1.090 -0.648
C -1.994 1.953 -1.649
H -4.023 0.153 -2.104
O 3.593 -1.076 -0.995
H -1.076 -0.592 -2.710
H -3.343 1.151 1.422
H -3.403 2.710 0.575
H 0.412 -0.484 1.650
C 3.875 -0.836 0.417
SMILES: C[C@H](Oc1nncc(N(/C=N/O)OC(C)(C)C)n1)B(O)O

39
C10H18BN5O5
C -1.036 -0.782 -1.131
H 5.380 0.463 -4.402
C -4.146 -1.728 1.919
H 0.088 -1.647 2.882
O 5.787 0.328 -3.548
H -2.478 -0.858 3.933
H -3.745 0.343 3.661
N 1.004 -0.150 -0.099
C -2.823 -0.075 3.259
N 0.729 0.263 2.933
N -0.797 -0.544 1.286
C -3.093 -0.640 1.875
H -3.857 -2.513 2.615
H 3.250 2.584 -2.772
H -4.281 -2.168 0.932
O 2.721 0.310 -1.444
H 3.425 1.855 -4.369
O 0.538 1.473 2.281
O -1.921 -1.371 1.387
H -2.057 -1.117 -1.067
N 0.758 -0.277 -2.472
C 1.440 -0.049 -1.359
N -0.516 -0.673 -2.332
C 2.938 1.749 -3.398
H 1.863 1.798 -3.556
H 2.947 -0.394 -3.375
C -3.467 0.463 0.902
H 1.124 2.060 2.764
B 4.895 0.269 -2.521
H 4.687 0.050 -0.635
C 0.054 -0.677 2.406
C 3.327 0.424 -2.759
C -0.259 -0.494 0.015
O 5.398 0.077 -1.282
H -5.095 -1.306 2.244
H -4.321 1.014 1.293
H -2.641 1.162 0.778
H -2.080 0.720 3.224
H -3.741 0.056 -0.069
SMILES: C[C@H](Oc1nncc(N(/C=N\O)OC(C)(C)C)n1)B(O)O

26
C10H11NO4
C -0.374 -1.493 -1.345
H -1.151 2.118 0.477
H 1.099 -1.853 0.198
C -2.542 -2.456 -0.949
H 2.261 -1.408 -1.598
H 2.181 -0.024 -2.694
C 1.713 -0.495 -1.832
O 2.902 0.517 -0.017
H -2.760 -3.566 0.882
C -1.691 -1.713 -1.749
H 1.315 3.164 2.923
O 0.783 1.197 -0.479
C -0.240 2.510 0.911
O 0.385 -0.751 -2.205
C -2.094 -2.987 0.260
H -3.561 -2.624 -1.270
H 1.370 4.430 1.687
C 1.892 0.451 -0.653
C 0.749 3.959 2.445
N 0.935 2.148 0.572
C 0.086 -2.015 -0.140
H -0.423 -3.165 1.589
H -2.020 -1.294 -2.689
C -0.784 -2.762 0.654
O -0.440 3.427 1.848
H 0.407 4.685 3.173
SMILES: CO/C=N/OC(=O)COc1ccccc1